A relaxed molecule, computed positions (bohr). Atoms in no particular order

atom,x (bohr),y (bohr),z (bohr)
C1,-0.853,-4.554,-5.413
H2,-0.354,5.083,7.770
C3,2.291,-2.200,-2.106
H4,5.060,-4.643,-3.792
N5,1.582,-5.226,-5.415
C6,-1.344,0.359,-0.330
C7,0.342,2.367,0.743
N8,3.865,4.211,-2.117
H9,-3.092,1.112,4.534
C10,0.088,3.314,3.107
C11,-1.723,2.545,5.005
C12,2.299,3.377,-0.834
C13,3.098,-4.064,-3.772
H14,1.412,4.771,3.671
H15,3.629,-1.331,-0.831
O16,-3.560,0.261,0.261
C17,-1.860,-2.747,-3.804
C18,-1.702,3.620,7.300
H19,-2.050,-5.517,-6.762
H20,-3.033,3.065,8.743
C21,-0.250,-1.527,-2.120
H22,-3.847,-2.281,-3.840

SMILES: C=C/C=C(/C#N)C(=O)c1ccncc1